## Enthalpies of isomers (computed, gas phase, 298.15 K, from a machine-learned potential, ±0.8 kcal/mol)

### C6H12BNO4

| isomer | relative enthalpy (kcal/mol) |
| --- | --- |
| CO/C(CB(O)O)=N/C[C@H]1CO1 | 56.8 |
| CC(C)/C=N/OC(=O)CB(O)O | 44.0 |
| CN(CB(O)O)C(=O)C[C@H]1CO1 | 43.6 |
| CN(C)CC(=O)/C=C(\O)B(O)O | 35.0 |
| CC(=O)CCNC(=O)CB(O)O | 0.0 |

### C17H15F3N2O2

| isomer | relative enthalpy (kcal/mol) |
| --- | --- |
| CC(=O)c1cccc(CCc2ncccc2/C(=N\O)C(F)(F)F)c1 | 53.0 |
| O=C(c1ccccc1)c1ccc(C[C@]2(C(F)(F)F)NCCO2)cn1 | 30.3 |
| CCc1c(OC(F)(F)F)c(C)c2cc(C)c3nccnc3c2c1O | 0.0 |